# Enthalpies of isomers of C8H13N7O, calculated (gas phase, 298.15 K, ±3 kJ/mol)

| isomer | enthalpy above the lowest of these (kJ/mol) |
| --- | --- |
| Nc1ncn(C[C@@H](CCO)c2cn[nH]n2)n1 | 0 |
| CN(CNN)c1c[nH]cc1Cc1nnno1 | 263 |
| CN(/C=N/O)[C@@H]1C[C@H]1/N=N/c1n[nH]cc1N | 352 |